Bonds broken and formed, computed (gas phase, 298.15 K, bond dissociation enthalpies in kJ/mol, ±3 kJ/mol)

NCc1cccc(C(=O)OCC(F)(F)F)c1 + C (methane) -> COCC(F)(F)F + NCc1cccc(C=O)c1
Broken: O-C in NCc1cccc(C(=O)OCC(F)(F)F)c1 420, C-H in C (methane) 438
Formed: O-C in COCC(F)(F)F 354, C-H in NCc1cccc(C=O)c1 380
ΔH = 858 - 734 = 124 kJ/mol

NCc1cccc(C(=O)OCC(N)=O)c1 + Cl (hydrogen chloride) -> NCc1ccc(Cl)c(C(=O)OCC(N)=O)c1 + [H][H] (hydrogen)
Broken: C-H in NCc1cccc(C(=O)OCC(N)=O)c1 474, Cl-H in Cl (hydrogen chloride) 431
Formed: C-Cl in NCc1ccc(Cl)c(C(=O)OCC(N)=O)c1 392, H-H in [H][H] (hydrogen) 435
ΔH = 905 - 827 = 78 kJ/mol

NCc1cccc(C(=O)OCC=O)c1 + O (water) -> O=CO (formic acid) + COC(=O)c1cccc(CN)c1
Broken: C-C in NCc1cccc(C(=O)OCC=O)c1 337, O-H in O (water) 496
Formed: C-O in O=CO (formic acid) 457, C-H in COC(=O)c1cccc(CN)c1 415
ΔH = 833 - 872 = -39 kJ/mol